**Calculated reaction energies (gas phase, 298.15 K, from a machine-learned potential, ±0.03 eV)**

reaction: type | heat of reaction (eV) | ΔG (eV)
C=CC1C=CC(F)C(Br)C1Br ⇌ C=CC1C=CC(F)C=C1 + BrBr: reverse of the addition of bromine to the C=C bond | 1.128 | 0.606
C=CC1(Cl)C=CC(F)C=C1 + Cl ⇌ C=CC1C=CC(F)C=C1 + ClCl: reverse of the chlorination of a saturated carbon | 1.273 | 1.235
OCCCC1C=CCC=C1 ⇌ C=CCC1C=CCC=C1 + O: reverse of the addition of water to the C=C bond | 0.357 | -0.128
BrCCCC1C=CCC=C1 ⇌ C=CCC1C=CCC=C1 + Br: reverse of the addition of hydrogen bromide to the C=C bond | 0.750 | 0.269
CC#CC1C=CCC(Br)C1 ⇌ CC#CC1C=CCC=C1 + Br: reverse of the addition of hydrogen bromide to the C=C bond | 0.757 | 0.272
CC=CC1C=CCC=C1 ⇌ CC#CC1C=CCC=C1 + [H][H]: reverse of the hydrogenation of the C#C bond to C=C | 1.744 | 1.327
CC(=O)C1(Cl)C=CCC=C1 + Cl ⇌ CC(=O)C1C=CCC=C1 + ClCl: reverse of the chlorination of a saturated carbon | 1.292 | 1.248
CC(=O)C1C=CC(Cl)C=C1 + Cl ⇌ CC(=O)C1C=CCC=C1 + ClCl: reverse of the chlorination of a saturated carbon | 1.281 | 1.243